Enthalpies of isomers (calculated, isolated molecules, 298.15 K, ±0.009 eV):

C7H9NSi:

isomer: relative enthalpy (eV)
[SiH3]/C=C/c1ccncc1: 0.000
[SiH3]/C=C\c1ccncc1: 0.099

C10H14O3S:

CO[C@@](O)(C[S@@](C)=O)c1ccccc1: 0.000
CO[C@@](O)(C[S@](C)=O)c1ccccc1: 0.024